Calculated effects of one substituent (gas phase, 298.15 K, machine-learned potential, ±2 kJ/mol)

Bond dissociation enthalpy

substituent: molecule; product; bond dissociation enthalpy (kJ/mol)
- methoxy: COC1CCCCC1; COC1C[CH]CCC1 + [H]; 413.7
- tert-butyl: CC(C)(C)C1CCCCC1; CC(C)(C)C1C[CH]CCC1 + [H]; 413.7
- benzyl: c1ccc(CC2CCCCC2)cc1; [CH]1CCCC(Cc2ccccc2)C1 + [H]; 413.9
- methyl: CC1CCCCC1; CC1C[CH]CCC1 + [H]; 414.0
- aminomethyl: NCC1CCCCC1; NCC1C[CH]CCC1 + [H]; 414.0
- methylthio: CSC1CCCCC1; CSC1C[CH]CCC1 + [H]; 414.2
- fluoro: FC1CCCCC1; FC1C[CH]CCC1 + [H]; 414.2
- ethynyl: C#CC1CCCCC1; C#CC1C[CH]CCC1 + [H]; 414.3
- formyl: O=CC1CCCCC1; O=CC1C[CH]CCC1 + [H]; 414.4
- acetamido: CC(=O)NC1CCCCC1; CC(=O)NC1C[CH]CCC1 + [H]; 414.8
- nitro: O=[N+]([O-])C1CCCCC1; O=[N+]([O-])C1C[CH]CCC1 + [H]; 415.1
- cyano: N#CC1CCCCC1; N#CC1C[CH]CCC1 + [H]; 415.3

- dimethylphosphino: CP(C)C(Cl)CS(C)(=O)=O; CP(C)C(Cl)[CH]S(C)(=O)=O + [H]; 414.8
- methyl: CC(Cl)CS(C)(=O)=O; CC(Cl)[CH]S(C)(=O)=O + [H]; 418.2
- isopropenyl: C=C(C)C(Cl)CS(C)(=O)=O; C=C(C)C(Cl)[CH]S(C)(=O)=O + [H]; 418.2
- mercapto: CS(=O)(=O)CC(S)Cl; CS(=O)(=O)[CH]C(S)Cl + [H]; 418.9
- H: CS(=O)(=O)CCCl; CS(=O)(=O)[CH]CCl + [H]; 419.4
- phenyl: CS(=O)(=O)CC(Cl)c1ccccc1; CS(=O)(=O)[CH]C(Cl)c1ccccc1 + [H]; 423.4
- 4-(trifluoromethyl)phenyl: CS(=O)(=O)CC(Cl)c1ccc(C(F)(F)F)cc1; CS(=O)(=O)[CH]C(Cl)c1ccc(C(F)(F)F)cc1 + [H]; 425.8

Deprotonation enthalpy

substituent: molecule; product; deprotonation enthalpy (kJ/mol)
- nitro: CP(C)(=O)CC(=O)C[N+](=O)[O-]; CP(C)(=O)[CH-]C(=O)C[N+](=O)[O-]; 1387.6
- trifluoromethyl: CP(C)(=O)CC(=O)CC(F)(F)F; CP(C)(=O)[CH-]C(=O)CC(F)(F)F; 1408.4
- acetamido: CC(=O)NCC(=O)CP(C)(C)=O; CC(=O)NCC(=O)[CH-]P(C)(C)=O; 1413.7
- methoxy: COCC(=O)CP(C)(C)=O; COCC(=O)[CH-]P(C)(C)=O; 1430.9
- benzyl: CP(C)(=O)CC(=O)CCc1ccccc1; CP(C)(=O)[CH-]C(=O)CCc1ccccc1; 1434.8
- hydroxymethyl: CP(C)(=O)CC(=O)CCO; CP(C)(=O)[CH-]C(=O)CCO; 1439.5
- aminomethyl: CP(C)(=O)CC(=O)CCN; CP(C)(=O)[CH-]C(=O)CCN; 1441.4
- H: CC(=O)CP(C)(C)=O; CC(=O)[CH-]P(C)(C)=O; 1444.1